Isomers of C5H5FN2OS, computed (gas phase, 298.15 K, from a machine-learned potential, ±0.02 eV)

isomer,ΔH relative to the lowest isomer listed (eV)
CC(=O)Nc1csc(F)n1,0.000
C=C(OC)c1nc(F)ns1,1.232